# Conformers, computed (gas phase, atoms numbered as in the SMILES, hydrogens last, ±0.1 kcal/mol)

## COC(=O)COC(=O)O

conformer: shape | relative energy (kcal/mol)
- 1: C1-O2-C3-O4 0°; O2-C3-C5-O6 -176°; C3-C5-O6-C7 73°; C5-O6-C7-O8 5°; O6-C7-O9-H15 -180° | 0.00
- 2: C1-O2-C3-O4 -2°; O2-C3-C5-O6 -9°; C3-C5-O6-C7 -72°; C5-O6-C7-O8 -2°; O6-C7-O9-H15 180° | 0.58
- 3: C1-O2-C3-O4 -1°; O2-C3-C5-O6 -174°; C3-C5-O6-C7 73°; C5-O6-C7-O8 7°; O6-C7-O9-H15 4° | 1.19
- 4: C1-O2-C3-O4 0°; O2-C3-C5-O6 -179°; C3-C5-O6-C7 -179°; C5-O6-C7-O8 0°; O6-C7-O9-H15 -180° | 2.19

## C=C(SC)c1cc(C)c([C@H](S)[N+](=O)[O-])s1

- 1: C1-C2-S3-C4 -125°; C1-C2-C5-C6 -150°; C7-C9-C10-S11 -109°; C9-C10-S11-H26 -50°; C9-C10-N12-O13 -112° | 0.00
- 2: C1-C2-S3-C4 -127°; C1-C2-C5-C6 -147°; C7-C9-C10-S11 -142°; C9-C10-S11-H26 -58°; C9-C10-N12-O13 77° | 0.02
- 3: C1-C2-S3-C4 128°; C1-C2-C5-C6 -37°; C7-C9-C10-S11 -129°; C9-C10-S11-H26 -54°; C9-C10-N12-O13 74° | 0.35
- 4: C1-C2-S3-C4 -126°; C1-C2-C5-C6 -148°; C7-C9-C10-S11 -119°; C9-C10-S11-H26 172°; C9-C10-N12-O13 -118° | 0.64
- 5: C1-C2-S3-C4 -126°; C1-C2-C5-C6 -150°; C7-C9-C10-S11 52°; C9-C10-S11-H26 173°; C9-C10-N12-O13 -160° | 0.90

## OB(O)CCc1cccc(S)c1

- 1: H13-O1-B2-O3 -178°; O1-B2-O3-H14 0°; O1-B2-C4-C5 -144°; B2-C4-C5-C6 67°; C4-C5-C6-C7 83° | 0.00
- 2: H13-O1-B2-O3 -178°; O1-B2-O3-H14 0°; O1-B2-C4-C5 -143°; B2-C4-C5-C6 67°; C4-C5-C6-C7 -97° | 0.14
- 3: H13-O1-B2-O3 0°; O1-B2-O3-H14 1°; O1-B2-C4-C5 -139°; B2-C4-C5-C6 64°; C4-C5-C6-C7 81° | 2.77
- 4: H13-O1-B2-O3 0°; O1-B2-O3-H14 0°; O1-B2-C4-C5 143°; B2-C4-C5-C6 -65°; C4-C5-C6-C7 -78° | 2.78

## CO[C@](O)(CC(N)=O)N(C)C

- 1: C1-O2-C3-O4 -57°; O2-C3-O4-H15 -79°; O2-C3-C5-C6 62°; C3-C5-C6-N7 -126°; C5-C6-N7-H18 15°; hydrogen bond O4-H···O8 1.85 Å | 0.00
- 2: C1-O2-C3-O4 -53°; O2-C3-O4-H15 88°; O2-C3-C5-C6 -62°; C3-C5-C6-N7 69°; C5-C6-N7-H18 -172°; hydrogen bond N7-H···O2 2.15 Å | 3.05
- 3: C1-O2-C3-O4 -55°; O2-C3-O4-H15 82°; O2-C3-C5-C6 50°; C3-C5-C6-N7 54°; C5-C6-N7-H18 -172°; hydrogen bond N7-H···O4 2.08 Å | 3.38
- 4: C1-O2-C3-O4 64°; O2-C3-O4-H15 51°; O2-C3-C5-C6 -50°; C3-C5-C6-N7 -47°; C5-C6-N7-H18 21°; hydrogen bond N7-H···N9 2.05 Å | 3.39
- 5: C1-O2-C3-O4 -11°; O2-C3-O4-H15 -77°; O2-C3-C5-C6 59°; C3-C5-C6-N7 -133°; C5-C6-N7-H18 176°; hydrogen bond O4-H···O8 1.85 Å | 3.48

## O[C@H]([C@H]1C[C@@H]2CCN[C@@H]21)N1CC[C@H]2CSC[C@H]21

- 1: H18-O1-C2-C3 39°; O1-C2-C3-C4 67°; O1-C2-N10-C11 66° | 0.00
- 2: H18-O1-C2-C3 -50°; O1-C2-C3-C4 67°; O1-C2-N10-C11 62° | 0.36
- 3: H18-O1-C2-C3 -161°; O1-C2-C3-C4 -41°; O1-C2-N10-C11 60° | 0.73
- 4: H18-O1-C2-C3 52°; O1-C2-C3-C4 -45°; O1-C2-N10-C11 67° | 1.19
- 5: H18-O1-C2-C3 71°; O1-C2-C3-C4 -56°; O1-C2-N10-C11 178° | 1.38

## O[C@H]([C@@H]1C[C@H]2CCN[C@H]21)N1CC[C@@H]2CSC[C@H]21

- 1: H18-O1-C2-C3 -164°; O1-C2-C3-C4 173°; O1-C2-N10-C11 59° | 0.00
- 2: H18-O1-C2-C3 -59°; O1-C2-C3-C4 171°; O1-C2-N10-C11 61° | 0.50
- 3: H18-O1-C2-C3 76°; O1-C2-C3-C4 48°; O1-C2-N10-C11 -60° | 1.50
- 4: H18-O1-C2-C3 166°; O1-C2-C3-C4 171°; O1-C2-N10-C11 -145° | 1.75